Geometry and vibrations of c1ccc([C@@H]2CNCCO2)cc1, C10H13NO, computed (gas phase, Å, at the energy minimum):

Vibrational wavenumbers, cm⁻¹: 26, 88, 111, 239, 266, 284, 319, 397, 409, 450, 501, 529, 562, 627, 650, 711, 767, 800, 849, 862, 880, 915, 929, 968, 990, 1006, 1010, 1019, 1049, 1084, 1093, 1105, 1132, 1143, 1172, 1179, 1196, 1220, 1243, 1280, 1292, 1317, 1332, 1354, 1367, 1390, 1413, 1429, 1483, 1487, 1491, 1498, 1503, 1534, 1634, 1657, 2957, 2961, 2993, 3008, 3088, 3091, 3115, 3167, 3182, 3192, 3203, 3210, 3543
Zero-point energy: 135.7 kcal/mol
Entropy at 298.15 K (vibrations below 60 cm^-1 counted as 60): 407.9 J/(mol K)
Rotational constants (GHz): 2.567, 0.528, 0.491

25
c1ccc([C@@H]2CNCCO2)cc1 C10H13NO
C -2.0670 -0.8536 -3.0290
C -1.4146 0.3577 -2.8247
C -0.5752 0.5266 -1.7290
C -0.3786 -0.5187 -0.8287
C 0.4765 -0.3358 0.3914
C -0.3302 0.2259 1.5562
N 0.5543 0.3918 2.7020
C 1.6396 1.3064 2.3709
C 2.3986 0.7275 1.1962
O 1.5441 0.5472 0.0781
C -1.0301 -1.7315 -1.0411
C -1.8728 -1.9002 -2.1343
H -2.7176 -0.9833 -3.8821
H -1.5577 1.1724 -3.5207
H -0.0559 1.4611 -1.5730
H 0.8927 -1.3029 0.7013
H -1.1301 -0.4688 1.8112
H -0.7825 1.1714 1.2217
H 0.0341 0.7347 3.4971
H 1.2781 2.3076 2.0957
H 2.3066 1.4006 3.2277
H 2.8348 -0.2354 1.4846
H 3.1913 1.3973 0.8704
H -0.8702 -2.5502 -0.3505
H -2.3685 -2.8480 -2.2912